# Bond dissociation enthalpies of O=C(O)C1CCC1C1CCC1 (calculated, gas phase, 298.15 K, ±2 kJ/mol)

| bond | radicals formed | bond dissociation enthalpy (kJ/mol) |
| --- | --- | --- |
| C-C | O=C(O)C1[CH]CC1 + [CH]1CCC1 | 387 |
| C-H | O=C(O)[C]1CCC1C1CCC1 + hydrogen atom, [H] | 390 |
| C-C | O=[C]O + [CH]1CCC1C1CCC1 | 395 |
| C-H | O=C(O)C1CCC1[C]1CCC1 + hydrogen atom, [H] | 409 |
| C-H | O=C(O)C1CC[C]1C1CCC1 + hydrogen atom, [H] | 413 |
| C-H | O=C(O)C1CCC1C1C[CH]C1 + hydrogen atom, [H] | 420 |
| C-H | O=C(O)C1CCC1C1[CH]CC1 + hydrogen atom, [H] | 420 |
| C-H | O=C(O)C1C[CH]C1C1CCC1 + hydrogen atom, [H] | 421 |
| C-H | O=C(O)C1[CH]CC1C1CCC1 + hydrogen atom, [H] | 422 |
| O-H | [O]C(=O)C1CCC1C1CCC1 + hydrogen atom, [H] | 456 |
| C-O | O=[C]C1CCC1C1CCC1 + hydroxyl radical, [OH] | 456 |